## Conformers, calculated (gas phase, atoms numbered as in the SMILES, hydrogens last, ±0.1 kcal/mol)

### COc1ccc(C/N=C\N(C)C)cc1

conformer  shape                                                                     ΔE (kcal/mol)
1          C1-O2-C3-C4 -180°; C5-C6-C7-N8 -179°; C6-C7-N8-C9 94°; N8-C9-N10-C11 -6°  0.00
2          C1-O2-C3-C4 -3°; C5-C6-C7-N8 169°; C6-C7-N8-C9 90°; N8-C9-N10-C11 1°      0.35

### COc1ccc(C/N=C/S)cc1

conformer  shape                                                                       ΔE (kcal/mol)
1          C1-O2-C3-C4 -179°; C5-C6-C7-N8 51°; C6-C7-N8-C9 121°; N8-C9-S10-H21 1°      0.00
2          C1-O2-C3-C4 -2°; C5-C6-C7-N8 49°; C6-C7-N8-C9 121°; N8-C9-S10-H21 0°        0.13
3          C1-O2-C3-C4 -1°; C5-C6-C7-N8 22°; C6-C7-N8-C9 124°; N8-C9-S10-H21 0°        0.20
4          C1-O2-C3-C4 -179°; C5-C6-C7-N8 122°; C6-C7-N8-C9 -119°; N8-C9-S10-H21 179°  0.94
5          C1-O2-C3-C4 0°; C5-C6-C7-N8 -137°; C6-C7-N8-C9 -179°; N8-C9-S10-H21 1°      2.01

### COc1ccc(C/N=C/[SiH3])cc1

conformer  shape                                                   ΔE (kcal/mol)
1          C1-O2-C3-C4 0°; C5-C6-C7-N8 -119°; C6-C7-N8-C9 119°     0.00
2          C1-O2-C3-C4 -1°; C5-C6-C7-N8 -55°; C6-C7-N8-C9 -121°    0.12
3          C1-O2-C3-C4 -179°; C5-C6-C7-N8 106°; C6-C7-N8-C9 -118°  0.12
4          C1-O2-C3-C4 179°; C5-C6-C7-N8 -143°; C6-C7-N8-C9 123°   0.22
5          C1-O2-C3-C4 0°; C5-C6-C7-N8 -35°; C6-C7-N8-C9 -124°     0.22